# Conformers of CO/C(CCC(=O)O)=N\CF (calculated, gas phase, atoms numbered as in the SMILES, hydrogens last, from a machine-learned potential, ±0.1 kcal/mol)

conformer,shape,relative energy (kcal/mol)
1,C1-O2-C3-C4 18°; O2-C3-C4-C5 -144°; C3-C4-C5-C6 66°; C4-C5-C6-O7 5°; C5-C6-O8-H19 180°,0.00
2,C1-O2-C3-C4 -2°; O2-C3-C4-C5 -173°; C3-C4-C5-C6 -79°; C4-C5-C6-O7 -105°; C5-C6-O8-H19 -7°; hydrogen bond O8-H···N9 1.85 Å,0.39
3,C1-O2-C3-C4 4°; O2-C3-C4-C5 -176°; C3-C4-C5-C6 64°; C4-C5-C6-O7 -157°; C5-C6-O8-H19 179°,1.57
4,C1-O2-C3-C4 8°; O2-C3-C4-C5 -171°; C3-C4-C5-C6 68°; C4-C5-C6-O7 20°; C5-C6-O8-H19 -178°,1.60
5,C1-O2-C3-C4 -3°; O2-C3-C4-C5 -170°; C3-C4-C5-C6 -80°; C4-C5-C6-O7 -111°; C5-C6-O8-H19 -5°; hydrogen bond O8-H···N9 1.79 Å,2.22